Computed bonds broken and formed (isolated molecules, 298.15 K, bond dissociation enthalpies in kcal/mol, machine-learned potential, ±0.5 kcal/mol):

CC(C)C(O)C(=O)CC#N + hydrogen ([H][H]) -> CC(C)CC(=O)CC#N + water (O)
Broken: C-O in CC(C)C(O)C(=O)CC#N 86.4, H-H in hydrogen ([H][H]) 104.1
Formed: C-H in CC(C)CC(=O)CC#N 91.3, O-H in water (O) 118.6
ΔH = 190.5 - 209.9 = -19.4 kcal/mol